Electron affinities of radicals, calculated (isolated molecules, 298.15 K, ±2 kJ/mol)

radical	anion	electron affinity (kJ/mol)
[O]C1CC2CCCC1C2	[O-]C1CC2CCCC1C2	185.2